Conformers, calculated (gas phase, atoms numbered as in the SMILES, hydrogens last, ±0.4 kJ/mol)

Cc1[nH]ccc1/C=C(\[Si@](C)(CN(C)C)CP(C)C)S(C)(=O)=O:

{"conformer": "1", "shape": "C5-C6-C7-C8 5°; C7-C8-Si9-C10 177°; C8-Si9-C11-N12 99°; Si9-C11-N12-C13 -72°; C8-Si9-C15-P16 144°", "relative_energy_kj_per_mol": 0.00}
{"conformer": "2", "shape": "C5-C6-C7-C8 -106°; C7-C8-Si9-C10 -3°; C8-Si9-C11-N12 63°; Si9-C11-N12-C13 152°; C8-Si9-C15-P16 -42°", "relative_energy_kj_per_mol": 5.64}
{"conformer": "3", "shape": "C5-C6-C7-C8 -117°; C7-C8-Si9-C10 -101°; C8-Si9-C11-N12 178°; Si9-C11-N12-C13 -100°; C8-Si9-C15-P16 -115°", "relative_energy_kj_per_mol": 8.47}
{"conformer": "4", "shape": "C5-C6-C7-C8 -118°; C7-C8-Si9-C10 -106°; C8-Si9-C11-N12 61°; Si9-C11-N12-C13 -176°; C8-Si9-C15-P16 159°", "relative_energy_kj_per_mol": 11.92}
{"conformer": "5", "shape": "C5-C6-C7-C8 -139°; C7-C8-Si9-C10 -116°; C8-Si9-C11-N12 -87°; Si9-C11-N12-C13 70°; C8-Si9-C15-P16 -147°", "relative_energy_kj_per_mol": 12.91}

Cc1[nH]cnc1[C@](C)(CC(C)(C)C)O[C@@H](Cl)N(C)C:

{"conformer": "1", "shape": "N5-C6-C7-C8 4°; C6-C7-C9-C10 70°; C7-C9-C10-C11 -165°; C6-C7-O14-C15 -56°; C7-O14-C15-Cl16 122°", "relative_energy_kj_per_mol": 0.00}
{"conformer": "2", "shape": "N5-C6-C7-C8 61°; C6-C7-C9-C10 -52°; C7-C9-C10-C11 74°; C6-C7-O14-C15 -162°; C7-O14-C15-Cl16 101°", "relative_energy_kj_per_mol": 2.48}
{"conformer": "3", "shape": "N5-C6-C7-C8 28°; C6-C7-C9-C10 173°; C7-C9-C10-C11 164°; C6-C7-O14-C15 -95°; C7-O14-C15-Cl16 74°", "relative_energy_kj_per_mol": 7.48}
{"conformer": "4", "shape": "N5-C6-C7-C8 42°; C6-C7-C9-C10 -63°; C7-C9-C10-C11 63°; C6-C7-O14-C15 -76°; C7-O14-C15-Cl16 150°", "relative_energy_kj_per_mol": 13.25}
{"conformer": "5", "shape": "N5-C6-C7-C8 -138°; C6-C7-C9-C10 -50°; C7-C9-C10-C11 74°; C6-C7-O14-C15 -59°; C7-O14-C15-Cl16 144°", "relative_energy_kj_per_mol": 20.08}

Cc1[nH]cnc1NC(=O)N[C@]1(N)CCNCS[C@]1(C)C(C)C:

{"conformer": "1", "shape": "N5-C6-N7-C8 -126°; C6-N7-C8-O9 -14°; N7-C8-N10-C11 165°; C8-N10-C11-N12 61°; N10-C11-N12-H30 -54°; hydrogen bond N12-H···O9 2.11 Å", "relative_energy_kj_per_mol": 0.00}
{"conformer": "2", "shape": "N5-C6-N7-C8 12°; C6-N7-C8-O9 177°; N7-C8-N10-C11 -176°; C8-N10-C11-N12 -30°; N10-C11-N12-H30 43°; hydrogen bond N10-H···N5 1.92 Å; hydrogen bond N12-H···O9 2.04 Å", "relative_energy_kj_per_mol": 2.45}
{"conformer": "3", "shape": "N5-C6-N7-C8 124°; C6-N7-C8-O9 18°; N7-C8-N10-C11 174°; C8-N10-C11-N12 54°; N10-C11-N12-H30 52°; hydrogen bond N12-H···O9 2.20 Å", "relative_energy_kj_per_mol": 4.69}
{"conformer": "4", "shape": "N5-C6-N7-C8 -124°; C6-N7-C8-O9 -21°; N7-C8-N10-C11 -177°; C8-N10-C11-N12 -35°; N10-C11-N12-H30 49°; hydrogen bond N12-H···O9 2.06 Å", "relative_energy_kj_per_mol": 12.51}
{"conformer": "5", "shape": "N5-C6-N7-C8 11°; C6-N7-C8-O9 -177°; N7-C8-N10-C11 -174°; C8-N10-C11-N12 47°; N10-C11-N12-H30 -44°; hydrogen bond N10-H···N5 1.96 Å; hydrogen bond N12-H···O9 2.07 Å; hydrogen bond N15-H···N12 2.18 Å", "relative_energy_kj_per_mol": 15.49}

Cc1[nH]nc(C#N)c1OCNN:

{"conformer": "1", "shape": "C5-C8-O9-C10 -69°; C8-O9-C10-N11 157°; O9-C10-N11-N12 -59°; C10-N11-N12-H20 -83°", "relative_energy_kj_per_mol": 0.00}
{"conformer": "2", "shape": "C5-C8-O9-C10 64°; C8-O9-C10-N11 -105°; O9-C10-N11-N12 -61°; C10-N11-N12-H20 85°", "relative_energy_kj_per_mol": 0.56}
{"conformer": "3", "shape": "C5-C8-O9-C10 36°; C8-O9-C10-N11 -102°; O9-C10-N11-N12 -53°; C10-N11-N12-H20 -84°", "relative_energy_kj_per_mol": 2.06}
{"conformer": "4", "shape": "C5-C8-O9-C10 49°; C8-O9-C10-N11 51°; O9-C10-N11-N12 57°; C10-N11-N12-H20 -87°", "relative_energy_kj_per_mol": 2.52}
{"conformer": "5", "shape": "C5-C8-O9-C10 36°; C8-O9-C10-N11 156°; O9-C10-N11-N12 -58°; C10-N11-N12-H20 -86°", "relative_energy_kj_per_mol": 3.51}